## Geometry, calculated (gas phase, Å, at the energy minimum)

35
C12H14N4O4S
H -2.515 1.033 -0.792
H 1.187 -0.355 2.574
S -0.127 1.829 1.529
N 1.527 3.828 1.257
C -0.900 -1.631 -0.472
C -0.680 -4.379 -1.140
O 3.224 1.745 0.891
C 0.723 -2.033 1.337
H -1.476 0.439 -2.101
C -1.489 0.796 -1.078
C -1.753 -2.220 -1.470
H -0.944 1.731 -1.042
C 0.071 -3.879 -0.111
C -0.865 -0.229 -0.162
H -0.597 -5.417 -1.428
H 3.390 4.339 0.704
H 1.875 3.541 2.164
O -1.380 2.465 1.275
H -3.199 -0.786 -1.598
C -0.139 0.164 0.954
H 2.317 5.583 0.806
C 0.646 -0.728 1.718
H 0.752 -4.509 0.443
O 2.107 1.089 -0.857
C -0.038 -2.517 0.246
H -2.242 -3.973 -2.563
N 2.256 1.760 0.149
O 0.434 1.830 2.849
N 2.436 4.625 0.510
C 1.112 2.721 0.509
H 0.682 3.004 -0.445
C -1.601 -3.554 -1.798
H -3.412 -2.092 -2.592
N -2.738 -1.493 -2.143
H 1.355 -2.725 1.876
SMILES: Cc1c(S(=O)(=O)[C@@H](NN)[N+](=O)[O-])ccc2cccc(N)c12

19
C6H8ClNO3
O 1.270 1.406 -0.439
C 0.389 1.388 -1.247
Cl -1.907 -2.320 2.095
C 0.266 2.212 -2.486
H 0.996 3.012 -2.456
C -0.876 0.052 1.237
N -0.579 -0.371 -0.118
O -0.704 0.547 -1.147
H 0.454 1.570 -3.344
C 0.626 -1.835 1.198
H -0.233 -0.995 3.039
H -0.741 2.611 -2.578
H -1.924 0.314 1.342
C 0.438 -1.299 -0.207
H 0.638 -2.919 1.222
C -0.506 -1.212 2.013
H -0.240 0.888 1.539
H 1.591 -1.463 1.546
O 1.042 -1.585 -1.209
SMILES: CC(=O)ON1C[C@@H](Cl)CC1=O

40
C13H21N3O2S
N -1.431 -3.191 1.742
C -0.082 0.036 0.501
H 0.759 -0.931 -2.147
N -0.016 -1.534 2.740
H -2.441 2.384 -2.055
O -2.115 -0.426 2.070
H 0.045 2.694 0.892
H -1.649 4.265 -0.761
C -1.359 2.529 -2.064
C -0.864 2.518 0.321
C 1.420 0.321 0.534
N -1.401 -4.373 1.096
H 3.171 0.125 -0.664
H -2.294 -2.694 1.880
C -0.949 3.445 -0.908
C -0.666 1.201 -1.752
H 1.356 2.004 -1.687
H 0.809 1.464 -3.254
C 2.173 -0.315 -0.635
C -0.198 -2.744 2.060
H 1.570 1.399 0.539
O -0.222 0.894 3.004
H 2.250 -0.285 -2.772
H -1.690 2.685 1.011
H 0.191 -5.606 0.574
H 1.861 -0.037 1.466
C 0.702 -3.689 1.619
C 0.800 1.209 -2.193
H 2.307 -1.381 -0.441
H 1.773 -3.663 1.709
H -1.970 0.739 -0.148
C -0.112 -4.684 1.038
H -0.269 -0.951 0.064
H -1.152 0.374 -2.278
H 0.903 -1.385 3.126
H -1.085 2.924 -3.043
C 1.497 -0.139 -1.997
C -0.935 1.075 -0.238
S -0.715 -0.147 2.165
H 0.025 3.890 -1.113
SMILES: O=S(=O)(Nc1ccn[nH]1)[C@@H]1CCCC[C@@H]2CCC[C@@H]21

40
C13H21N3O2S
H -1.425 0.920 1.716
C -1.063 -3.127 1.122
H 0.897 -3.380 0.574
H 2.634 -0.964 -2.262
H 3.012 1.317 -2.805
C -0.697 1.683 1.447
H -2.238 2.584 0.215
H 0.052 -0.580 -2.010
H 1.488 3.141 -2.189
H 2.770 -0.135 -0.733
H -4.015 -4.176 0.267
C 0.773 -0.818 -1.225
C 2.038 1.082 -2.372
C 1.578 2.270 -1.536
C -1.350 2.895 0.769
H -1.450 -4.270 -0.721
C 0.260 2.075 -0.798
C 0.174 -0.342 0.102
C -1.805 -3.808 0.182
H 0.827 -1.909 -1.209
H -0.667 4.049 -0.978
N -3.188 -3.089 1.835
N -1.915 -2.728 2.088
C 2.137 -0.239 -1.615
H 1.355 1.280 0.855
O 2.256 -1.376 1.362
N 0.309 -2.857 1.204
H 1.350 0.949 -3.213
H -1.682 -2.157 2.883
H -1.660 3.656 1.483
O 0.198 -0.877 2.664
H 0.513 3.891 0.325
H -0.894 -0.583 0.114
S 0.834 -1.309 1.459
C -3.119 -3.758 0.692
C -0.289 3.373 -0.211
H 2.347 2.516 -0.796
H -0.493 1.678 -1.491
C 0.354 1.147 0.435
H -0.204 1.976 2.372
SMILES: O=S(=O)(Nc1ccn[nH]1)[C@@H]1CCCC[C@@H]2CCC[C@H]21